**Calculated enthalpies of isomers (gas phase, 298.15 K, machine-learned potential, ±0.3 kcal/mol)**

**C7H5NO2**

| isomer | relative enthalpy (kcal/mol) |
| --- | --- |
| C=C/C=C(/C#N)C(=O)C=O | 3.4 |
| C=C/C=C(\C#N)C(=O)C=O | 0.0 |

**C5H10O3**

| isomer | relative enthalpy (kcal/mol) |
| --- | --- |
| CCOCOCC=O | 34.8 |
| O=COCCCCO | 12.1 |
| COC[C@@H](C)C(=O)O | 5.9 |
| CC(=O)C(CO)CO | 12.3 |
| CC(=O)OC[C@@H](C)O | 0.0 |